## Bond lengths and angles (computed, isolated molecules, atoms numbered as in the SMILES, hydrogens last)

### COc1cncs1

bond	length (Å)
C1-O2	1.422
O2-C3	1.344
C3:C4	1.365
C4:N5	1.378
N5:C6	1.295
C6:S7	1.730
S7:C3	1.725
C1-H8	1.091
C1-H9	1.090
C1-H10	1.084
C4-H11	1.077
C6-H12	1.078

angle	value (degrees)
C1-O2-C3	113.9
O2-C3-C4	131.3
O2-C3-S7	118.2
C4-C3-S7	110.5
C3-C4-N5	114.8
C4-N5-C6	110.7
N5-C6-S7	115.7
C6-S7-C3	88.4

### CC(=O)OC/C(O)=C\CN

bond	length (Å)
C1-C2	1.496
C2=O3	1.211
C2-O4	1.337
O4-C5	1.450
C5-C6	1.495
C6-O7	1.364
C6=C8	1.339
C8-C9	1.498
C9-N10	1.467
C1-H11	1.087
C1-H12	1.088
C1-H13	1.084
C5-H14	1.090
C5-H15	1.082
O7-H16	0.968
C8-H17	1.085
C9-H18	1.089
C9-H19	1.091
N10-H20	1.012
N10-H21	1.012

angle	value (degrees)
C1-C2-O3	124.9
C1-C2-O4	111.4
O3-C2-O4	123.7
C2-O4-C5	116.5
O4-C5-C6	113.1
C5-C6-O7	115.8
C5-C6-C8	124.8
O7-C6-C8	119.3
C6-C8-C9	127.1
C8-C9-N10	114.9

### Nc1ccc(N2C[C@@H]2Oc2ccccc2)cc1

bond	length (Å)
N1-C2	1.402
C2:C3	1.395
C3:C4	1.388
C4:C5	1.392
C5-N6	1.420
N6-C7	1.471
C7-C8	1.470
C8-O9	1.387
O9-C10	1.381
C10:C11	1.392
C11:C12	1.391
C12:C13	1.391
C13:C14	1.391
C14:C15	1.390
C5:C16	1.393
C16:C17	1.389
C17:C2	1.395
C8-N6	1.445
C15:C10	1.389
N1-H18	1.007
N1-H19	1.007
C3-H20	1.082
C4-H21	1.082
C7-H22	1.080
C7-H23	1.083
C8-H24	1.086
C11-H25	1.080
C12-H26	1.081
C13-H27	1.080
C14-H28	1.081
C15-H29	1.080
C16-H30	1.082
C17-H31	1.083

angle	value (degrees)
N1-C2-C3	120.7
N1-C2-C17	120.8
C3-C2-C17	118.4
C2-C3-C4	120.7
C3-C4-C5	120.6
C4-C5-N6	120.3
C4-C5-C16	118.8
N6-C5-C16	120.8
C5-N6-C7	117.5
C5-N6-C8	117.7
C7-N6-C8	60.5
N6-C7-C8	58.9
C7-C8-O9	117.8
C7-C8-N6	60.6

### C=C/C=C(\C(=O)OC)C(C)C

bond	length (Å)
C1=C2	1.340
C2-C3	1.453
C3=C4	1.348
C4-C5	1.491
C5=O6	1.208
C5-O7	1.348
O7-C8	1.430
C4-C9	1.513
C9-C10	1.531
C9-C11	1.521
C1-H12	1.080
C1-H13	1.082
C2-H14	1.079
C3-H15	1.084
C8-H16	1.087
C8-H17	1.087
C8-H18	1.084
C9-H19	1.092
C10-H20	1.091
C10-H21	1.089
C10-H22	1.090
C11-H23	1.089
C11-H24	1.091
C11-H25	1.090

angle	value (degrees)
C1-C2-C3	121.1
C2-C3-C4	128.3
C3-C4-C5	120.2
C3-C4-C9	123.4
C5-C4-C9	116.5
C4-C5-O6	126.4
C4-C5-O7	111.4
O6-C5-O7	122.2
C5-O7-C8	114.2
C4-C9-C10	109.8
C4-C9-C11	113.9
C10-C9-C11	110.0

### O=C(O)c1ccc2ccoc2c1

bond	length (Å)
O1=C2	1.205
C2-O3	1.351
C2-C4	1.481
C4:C5	1.407
C5:C6	1.382
C6:C7	1.399
C7:C8	1.438
C8:C9	1.352
C9:O10	1.366
O10:C11	1.363
C11:C12	1.382
C12:C4	1.392
C11:C7	1.398
O3-H13	0.965
C5-H14	1.080
C6-H15	1.080
C8-H16	1.075
C9-H17	1.075
C12-H18	1.078

angle	value (degrees)
O1-C2-O3	122.1
O1-C2-C4	124.9
O3-C2-C4	113.0
C2-C4-C5	117.5
C2-C4-C12	121.0
C5-C4-C12	121.5
C4-C5-C6	121.2
C5-C6-C7	118.3
C6-C7-C8	135.6
C6-C7-C11	119.1
C8-C7-C11	105.4
C7-C8-C9	105.7
C8-C9-O10	112.6
C9-O10-C11	105.8

### O=C(/C=C\CF)CCCO

bond	length (Å)
O1=C2	1.221
C2-C3	1.476
C3=C4	1.339
C4-C5	1.493
C5-F6	1.389
C2-C7	1.512
C7-C8	1.521
C8-C9	1.521
C9-O10	1.416
C3-H11	1.082
C4-H12	1.083
C5-H13	1.089
C5-H14	1.088
C7-H15	1.094
C7-H16	1.094
C8-H17	1.091
C8-H18	1.091
C9-H19	1.091
C9-H20	1.094
O10-H21	0.962

angle	value (degrees)
O1-C2-C3	121.1
O1-C2-C7	122.6
C3-C2-C7	116.3
C2-C3-C4	122.7
C3-C4-C5	126.4
C4-C5-F6	108.3
C2-C7-C8	114.2
C7-C8-C9	112.8
C8-C9-O10	113.1